# Heats of reaction, computed (isolated molecules, 298.15 K, from a machine-learned potential, ±3 kJ/mol)

reaction: type | reaction enthalpy (kJ/mol)
CSCSC[N+](=O)[O-] + hydrogen peroxide, OO = CS(=O)CSC[N+](=O)[O-] + water, O: oxidation of the sulfur atom with hydrogen peroxide | -215
CSCSC[N+](=O)[O-] + hydrogen peroxide, OO = CSCS(=O)C[N+](=O)[O-] + water, O: oxidation of the sulfur atom with hydrogen peroxide | -196
CSCSC[N+](=O)[O-] + chlorine, ClCl = CSC(Cl)SC[N+](=O)[O-] + hydrogen chloride, Cl: chlorination of a saturated carbon | -107
CSCSC[N+](=O)[O-] + 3 hydrogen, [H][H] = CSCSCN + 2 water, O: reduction of the nitro group with hydrogen | -444
CSc1cscc1C#N + nitric acid, O[N+](=O)[O-] = CSc1c(C#N)csc1[N+](=O)[O-] + water, O: nitration of the aromatic ring with nitric acid | -87
CSc1cscc1C#N + hydrogen peroxide, OO = CS(=O)c1cscc1C#N + water, O: oxidation of the sulfur atom with hydrogen peroxide | -208
CSc1cscc1C#N + chlorine, ClCl = CSc1csc(Cl)c1C#N + hydrogen chloride, Cl: chlorination of the aromatic ring | -101
CSc1cscc1C#N + chlorine, ClCl = N#Cc1cscc1SCCl + hydrogen chloride, Cl: chlorination of a saturated carbon | -113
CC(C)(CN)S(C)(=O)=O + methane, C = ethane, CC + CC(CN)S(C)(=O)=O: exchange of groups with methane | 21
CC(C)(CN)S(C)(=O)=O + chlorine, ClCl = CC(C)(C(N)Cl)S(C)(=O)=O + hydrogen chloride, Cl: chlorination of a saturated carbon | -140
CC(C)(CN)S(C)(=O)=O + chlorine, ClCl = CC(CN)(CCl)S(C)(=O)=O + hydrogen chloride, Cl: chlorination of a saturated carbon | -114
CC(C)(CN)S(C)(=O)=O + methane, C = CC(C)(C)S(C)(=O)=O + methylamine, CN: exchange of groups with methane | 18